# Acidities (computed, isolated molecules, 298.15 K, ±0.5 kcal/mol)

## O=C(NCO)NCCc1ccccc1

{"ion_formed": "O=C([N-]CCc1ccccc1)NCO", "atom": "N", "deprotonation_enthalpy_kcal_per_mol": 351.6}
{"ion_formed": "O=C([N-]CO)NCCc1ccccc1", "atom": "N", "deprotonation_enthalpy_kcal_per_mol": 351.9}
{"ion_formed": "O=C(NC[O-])NCCc1ccccc1", "atom": "O", "deprotonation_enthalpy_kcal_per_mol": 353.0}

## Cc1c[nH]c([N+](=O)[O-])n1

{"ion_formed": "Cc1c[n-]c([N+](=O)[O-])n1", "atom": "N", "deprotonation_enthalpy_kcal_per_mol": 330.2}

## CN(C)CC(=O)N(C)CB(O)O

{"ion_formed": "CN(C)CC(=O)N(C)CB([O-])O", "atom": "O", "deprotonation_enthalpy_kcal_per_mol": 351.5}
{"ion_formed": "CN(C)[CH-]C(=O)N(C)CB(O)O", "atom": "C", "deprotonation_enthalpy_kcal_per_mol": 363.6}

## COC(=O)C1COC(C(C)=O)C1

{"ion_formed": "COC(=O)[C-]1COC(C(C)=O)C1", "atom": "C", "deprotonation_enthalpy_kcal_per_mol": 359.3}
{"ion_formed": "[CH2-]C(=O)C1CC(C(=O)OC)CO1", "atom": "C", "deprotonation_enthalpy_kcal_per_mol": 361.4}
{"ion_formed": "COC(=O)C1CO[C-](C(C)=O)C1", "atom": "C", "deprotonation_enthalpy_kcal_per_mol": 367.3}

## CCc1ccc2c(S(C)(=O)=O)c[nH]c2c1

{"ion_formed": "CCc1ccc2c(S(C)(=O)=O)c[n-]c2c1", "atom": "N", "deprotonation_enthalpy_kcal_per_mol": 332.1}
{"ion_formed": "[CH2-]S(=O)(=O)c1c[nH]c2cc(CC)ccc12", "atom": "C", "deprotonation_enthalpy_kcal_per_mol": 367.5}

## C=CCOC(=O)CC(=O)O

{"ion_formed": "C=CCOC(=O)[CH-]C(=O)O", "atom": "C", "deprotonation_enthalpy_kcal_per_mol": 334.2}
{"ion_formed": "C=CCOC(=O)CC(=O)[O-]", "atom": "O", "deprotonation_enthalpy_kcal_per_mol": 334.6}